Bond dissociation enthalpy by substituent, computed (gas phase, 298.15 K, from a machine-learned potential, ±2 kJ/mol)

{"substituent": "cyano", "molecule": "CP(C)CN(C=O)CC#N", "product": "CP(C)CN([C]=O)CC#N + [H]", "bond_dissociation_enthalpy_kj_per_mol": 396.6}
{"substituent": "dimethylamino", "molecule": "CN(C)CN(C=O)CP(C)C", "product": "CN(C)CN([C]=O)CP(C)C + [H]", "bond_dissociation_enthalpy_kj_per_mol": 394.6}
{"substituent": "carboxymethyl", "molecule": "CP(C)CN(C=O)CCC(=O)O", "product": "CP(C)CN([C]=O)CCC(=O)O + [H]", "bond_dissociation_enthalpy_kj_per_mol": 396.4}
{"substituent": "formyl", "molecule": "CP(C)CN(C=O)CC=O", "product": "CP(C)CN([C]=O)CC=O + [H]", "bond_dissociation_enthalpy_kj_per_mol": 398.1}
{"substituent": "4-methylphenyl", "molecule": "Cc1ccc(CN(C=O)CP(C)C)cc1", "product": "Cc1ccc(CN([C]=O)CP(C)C)cc1 + [H]", "bond_dissociation_enthalpy_kj_per_mol": 394.5}
{"substituent": "H", "molecule": "CN(C=O)CP(C)C", "product": "CN([C]=O)CP(C)C + [H]", "bond_dissociation_enthalpy_kj_per_mol": 395.3}